Computed proton affinity by substituent (gas phase, 298.15 K, machine-learned potential, ±2 kJ/mol):

| substituent | molecule | product | proton affinity (kJ/mol) |
| --- | --- | --- | --- |
| dimethylamino | COC(=O)c1ccnc(N(C)C)n1 | COC(=O)c1ccnc(N(C)C)[nH+]1 | 964.3 |
| trifluoromethyl | COC(=O)c1ccnc(C(F)(F)F)n1 | COC(=O)c1ccnc(C(F)(F)F)[nH+]1 | 869.6 |
| hydroxymethyl | COC(=O)c1ccnc(CO)n1 | COC(=O)c1ccnc(CO)[nH+]1 | 931.1 |
| chloro | COC(=O)c1ccnc(Cl)n1 | COC(=O)c1ccnc(Cl)[nH+]1 | 886.7 |
| methylsulfonyl | COC(=O)c1ccnc(S(C)(=O)=O)n1 | COC(=O)c1ccnc(S(C)(=O)=O)[nH+]1 | 889.7 |
| ethynyl | C#Cc1nccc(C(=O)OC)n1 | C#Cc1nccc(C(=O)OC)[nH+]1 | 911.1 |
| methyl | COC(=O)c1ccnc(C)n1 | COC(=O)c1ccnc(C)[nH+]1 | 926.3 |
| amino | COC(=O)c1ccnc(N)n1 | COC(=O)c1ccnc(N)[nH+]1 | 934.4 |
| H | COC(=O)c1ccncn1 | COC(=O)c1ccnc[nH+]1 | 903.4 |
| aminomethyl | COC(=O)c1ccnc(CN)n1 | COC(=O)c1ccnc(CN)[nH+]1 | 955.8 |
| hydroxy | COC(=O)c1ccnc(O)n1 | COC(=O)c1ccnc(O)[nH+]1 | 913.4 |
| acetamido | COC(=O)c1ccnc(NC(C)=O)n1 | COC(=O)c1ccnc(NC(C)=O)[nH+]1 | 954.5 |